**Conformers, computed (isolated molecules, atoms numbered as in the SMILES, hydrogens last, from a machine-learned potential, ±0.1 kcal/mol)**

NS(=O)(=O)[C@H]1N[C@@H](O)S[C@H]1OCCO:

| conformer | shape | ΔE (kcal/mol) |
| --- | --- | --- |
| 1 | H15-N1-S2-O3 34°; N1-S2-C5-N6 173°; N6-C7-O8-H20 61°; S9-C10-O11-C12 -76°; C10-O11-C12-C13 -179°; hydrogen bond N1-H···O11 2.15 Å; hydrogen bond N1-H···O14 2.29 Å; hydrogen bond O8-H···O4 1.91 Å | 0.00 |
| 2 | H15-N1-S2-O3 -144°; N1-S2-C5-N6 -168°; N6-C7-O8-H20 53°; S9-C10-O11-C12 -97°; C10-O11-C12-C13 -157°; hydrogen bond N1-H···O14 2.09 Å; hydrogen bond O14-H···O4 2.03 Å | 0.25 |
| 3 | H15-N1-S2-O3 2°; N1-S2-C5-N6 50°; N6-C7-O8-H20 67°; S9-C10-O11-C12 -88°; C10-O11-C12-C13 -162°; hydrogen bond O8-H···O4 1.95 Å; hydrogen bond O14-H···O3 2.22 Å | 1.05 |
| 4 | H15-N1-S2-O3 154°; N1-S2-C5-N6 -44°; N6-C7-O8-H20 80°; S9-C10-O11-C12 -108°; C10-O11-C12-C13 -175°; hydrogen bond N1-H···O14 2.02 Å | 2.05 |
| 5 | H15-N1-S2-O3 -22°; N1-S2-C5-N6 -155°; N6-C7-O8-H20 76°; S9-C10-O11-C12 -83°; C10-O11-C12-C13 -160°; hydrogen bond N1-H···O14 2.03 Å | 2.09 |

NS(=O)(=O)[C@H]1NC[C@H]2CCC[C@H]2N1:

| conformer | shape | ΔE (kcal/mol) |
| --- | --- | --- |
| 1 | H14-N1-S2-O3 170°; N1-S2-C5-N6 180°; S2 on C5 equatorial; C9 on C8 axial; C11 on C12 equatorial | 0.00 |
| 2 | H14-N1-S2-O3 -165°; N1-S2-C5-N6 54°; S2 on C5 equatorial; C9 on C8 axial; C11 on C12 equatorial | 0.01 |
| 3 | H14-N1-S2-O3 -14°; N1-S2-C5-N6 161°; hydrogen bond N13-H···O4 2.26 Å | 1.14 |
| 4 | H14-N1-S2-O3 132°; N1-S2-C5-N6 -82° | 3.20 |
| 5 | H14-N1-S2-O3 5°; N1-S2-C5-N6 -65°; S2 on C5 equatorial; C9 on C8 axial; C11 on C12 equatorial | 3.54 |

NS(=O)(=O)[C@H]1NC[C@H]2CCC[C@@H]2N1:

| conformer | shape | ΔE (kcal/mol) |
| --- | --- | --- |
| 1 | H14-N1-S2-O3 59°; N1-S2-C5-N6 61°; S2 on C5 axial; C9 on C8 equatorial; C11 on C12 equatorial | 0.00 |
| 2 | H14-N1-S2-O3 -108°; N1-S2-C5-N6 67°; S2 on C5 axial; C9 on C8 equatorial; C11 on C12 equatorial | 0.27 |
| 3 | H14-N1-S2-O3 41°; N1-S2-C5-N6 172°; S2 on C5 axial; C9 on C8 equatorial; C11 on C12 equatorial | 0.37 |
| 4 | H14-N1-S2-O3 105°; N1-S2-C5-N6 166°; S2 on C5 axial; C9 on C8 equatorial; C11 on C12 equatorial | 0.71 |
| 5 | H14-N1-S2-O3 -130°; N1-S2-C5-N6 51°; S2 on C5 axial; C9 on C8 equatorial; C11 on C12 equatorial | 2.65 |

NS(=O)(=O)[C@H]1NC[C@@H]2CCC[C@@H]2N1:

| conformer | shape | ΔE (kcal/mol) |
| --- | --- | --- |
| 1 | H14-N1-S2-O3 39°; N1-S2-C5-N6 -52° | 0.00 |
| 2 | H14-N1-S2-O3 -155°; N1-S2-C5-N6 -58° | 0.25 |
| 3 | H14-N1-S2-O3 -115°; N1-S2-C5-N6 60° | 0.39 |
| 4 | H14-N1-S2-O3 173°; N1-S2-C5-N6 -52° | 0.43 |
| 5 | H14-N1-S2-O3 139°; N1-S2-C5-N6 -50°; S2 on C5 equatorial; C9 on C8 equatorial; C11 on C12 axial | 0.98 |

NS(=O)(=O)[C@H]1NC[C@H]2CCS[C@H]21:

| conformer | shape | ΔE (kcal/mol) |
| --- | --- | --- |
| 1 | H13-N1-S2-O3 -46°; N1-S2-C5-N6 -48° | 0.00 |
| 2 | H13-N1-S2-O3 -103°; N1-S2-C5-N6 -71° | 2.38 |
| 3 | H13-N1-S2-O3 -113°; N1-S2-C5-N6 -39° | 2.60 |
| 4 | H13-N1-S2-O3 -172°; N1-S2-C5-N6 -38° | 2.81 |
| 5 | H13-N1-S2-O3 6°; N1-S2-C5-N6 82° | 3.44 |

NS(=O)(=O)[C@H]1NC[C@@H]2CCS[C@H]21:

| conformer | shape | ΔE (kcal/mol) |
| --- | --- | --- |
| 1 | H13-N1-S2-O3 -22°; N1-S2-C5-N6 173° | 0.00 |
| 2 | H13-N1-S2-O3 112°; N1-S2-C5-N6 178° | 0.43 |
| 3 | H13-N1-S2-O3 -49°; N1-S2-C5-N6 -63° | 0.60 |
| 4 | H13-N1-S2-O3 145°; N1-S2-C5-N6 57° | 1.49 |
| 5 | H13-N1-S2-O3 -105°; N1-S2-C5-N6 -77° | 1.63 |